# Reaction energies (calculated, gas phase, 298.15 K, machine-learned potential, ±0.04 eV)

reaction	type	ΔH (eV)
CC(=O)Oc1cc(S(C)(=O)=O)ccn1 + nitric acid, O[N+](=O)[O-] ⇌ CC(=O)Oc1cc(S(C)(=O)=O)cc([N+](=O)[O-])n1 + water, O	nitration of the aromatic ring with nitric acid	-1.119
COc1ccc(COC=CCO)cc1 + nitric acid, O[N+](=O)[O-] ⇌ COc1ccc(COC=CCO)cc1[N+](=O)[O-] + water, O	nitration of the aromatic ring with nitric acid	-1.062
CC(C)NC(=O)NC1CC1 + hydrogen, [H][H] ⇌ CCCNC(=O)NC(C)C	opening of the three-membered ring with hydrogen	-1.546